**Effects of one substituent, calculated (gas phase, 298.15 K, from a machine-learned potential, ±0.02 eV)**

Bond dissociation enthalpy

substituent      molecule                  product                           bond dissociation enthalpy (eV)
methylthio       COC(=O)c1cc(SC)no1        COC(=O)c1[c]c(SC)no1 + [H]        5.324
trifluoromethyl  COC(=O)c1cc(C(F)(F)F)no1  COC(=O)c1[c]c(C(F)(F)F)no1 + [H]  5.357
H                COC(=O)c1ccno1            COC(=O)c1[c]cno1 + [H]            5.313
amino            COC(=O)c1cc(N)no1         COC(=O)c1[c]c(N)no1 + [H]         5.297
carbamoyl        COC(=O)c1cc(C(N)=O)no1    COC(=O)c1[c]c(C(N)=O)no1 + [H]    5.379
2-furyl          COC(=O)c1cc(-c2ccco2)no1  COC(=O)c1[c]c(-c2ccco2)no1 + [H]  5.343
acetamido        COC(=O)c1cc(NC(C)=O)no1   COC(=O)c1[c]c(NC(C)=O)no1 + [H]   5.330
aminomethyl      COC(=O)c1cc(CN)no1        COC(=O)c1[c]c(CN)no1 + [H]        5.302
hydroxymethyl    COC(=O)c1cc(CO)no1        COC(=O)c1[c]c(CO)no1 + [H]        5.324
acetoxy          COC(=O)c1cc(OC(C)=O)no1   COC(=O)c1[c]c(OC(C)=O)no1 + [H]   5.317
vinyl            C=Cc1cc(C(=O)OC)on1       C=Cc1[c]c(C(=O)OC)on1 + [H]       5.291
chloro           COC(=O)c1cc(Cl)no1        COC(=O)c1[c]c(Cl)no1 + [H]        5.364

Deprotonation enthalpy

substituent      molecule                       product                        deprotonation enthalpy (eV)
cyclopropyl      OCc1ccc2nc(C3CC3)[nH]c2c1      OCc1ccc2nc(C3CC3)[n-]c2c1      14.608
amino            Nc1nc2ccc(CO)cc2[nH]1          Nc1nc2ccc(CO)cc2[n-]1          14.578
H                OCc1ccc2nc[nH]c2c1             OCc1ccc2nc[n-]c2c1             14.592
phenyl           OCc1ccc2nc(-c3ccccc3)[nH]c2c1  OCc1ccc2nc(-c3ccccc3)[n-]c2c1  14.388
isopropyl        CC(C)c1nc2ccc(CO)cc2[nH]1      CC(C)c1nc2ccc(CO)cc2[n-]1      14.602
vinyl            C=Cc1nc2ccc(CO)cc2[nH]1        C=Cc1nc2ccc(CO)cc2[n-]1        14.510
fluoro           OCc1ccc2nc(F)[nH]c2c1          OCc1ccc2nc(F)[n-]c2c1          14.214
bromo            OCc1ccc2nc(Br)[nH]c2c1         OCc1ccc2nc(Br)[n-]c2c1         14.217
carbamoyl        NC(=O)c1nc2ccc(CO)cc2[nH]1     NC(=O)c1nc2ccc(CO)cc2[n-]1     14.504
aminomethyl      NCc1nc2ccc(CO)cc2[nH]1         NCc1nc2ccc(CO)cc2[n-]1         14.590
benzyl           OCc1ccc2nc(Cc3ccccc3)[nH]c2c1  OCc1ccc2nc(Cc3ccccc3)[n-]c2c1  14.559
trifluoromethyl  OCc1ccc2nc(C(F)(F)F)[nH]c2c1   OCc1ccc2nc(C(F)(F)F)[n-]c2c1   14.112

substituent       molecule                    product                        deprotonation enthalpy (eV)
carbamoyl         NC(=O)CNC(=O)C(N)C(N)=O     NC(=O)CNC(=O)[C-](N)C(N)=O     14.750
ethyl             CCCNC(=O)C(N)C(N)=O         CCCNC(=O)[C-](N)C(N)=O         15.222
ethynyl           C#CCNC(=O)C(N)C(N)=O        C#CCNC(=O)[C-](N)C(N)=O        15.100
amino             NCNC(=O)C(N)C(N)=O          NCNC(=O)[C-](N)C(N)=O          15.091
benzyl            NC(=O)C(N)C(=O)NCCc1ccccc1  NC(=O)[C-](N)C(=O)NCCc1ccccc1  15.130
phenyl            NC(=O)C(N)C(=O)NCc1ccccc1   NC(=O)[C-](N)C(=O)NCc1ccccc1   15.113
chloro            NC(=O)C(N)C(=O)NCCl         NC(=O)[C-](N)C(=O)NCCl         14.790
methoxy           COCNC(=O)C(N)C(N)=O         COCNC(=O)[C-](N)C(N)=O         15.040
cyano             N#CCNC(=O)C(N)C(N)=O        N#CCNC(=O)[C-](N)C(N)=O        14.776
acetoxy           CC(=O)OCNC(=O)C(N)C(N)=O    CC(=O)OCNC(=O)[C-](N)C(N)=O    14.886
phenoxy           NC(=O)C(N)C(=O)NCOc1ccccc1  NC(=O)[C-](N)C(=O)NCOc1ccccc1  14.864
trifluoromethoxy  NC(=O)C(N)C(=O)NCOC(F)(F)F  NC(=O)[C-](N)C(=O)NCOC(F)(F)F  14.748